Vibrations (calculated, isolated molecules, harmonic)

**CC(=O)CC[C@H](C=O)c1ccc(Cl)cc1, C12H13ClO2**

Frequencies (harmonic, cm-1): 20, 40, 47, 57, 67, 109, 129, 160, 168, 203, 240, 283, 303, 346, 384, 417, 435, 464, 470, 541, 605, 621, 648, 697, 738, 763, 781, 820, 846, 849, 912, 948, 969, 973, 988, 1014, 1036, 1054, 1076, 1120, 1122, 1133, 1193, 1200, 1211, 1223, 1257, 1283, 1317, 1333, 1353, 1387, 1391, 1411, 1418, 1442, 1455, 1474, 1483, 1486, 1530, 1619, 1643, 1770, 1775, 2930, 3029, 3042, 3057, 3061, 3069, 3109, 3113, 3164, 3174, 3178, 3210, 3213
Zero-point energy: 584 kJ/mol
Entropy at 298.15 K (vibrations below 60 cm^-1 counted as 60): 525.4 J/(mol K)
Rotational constants (GHz): 0.706, 0.334, 0.252

**CC(=O)CC[C@H](C=O)c1ccc(F)cc1, C12H13FO2**

Frequencies (harmonic, cm-1): 25, 29, 34, 69, 73, 97, 115, 183, 188, 221, 263, 282, 334, 393, 419, 423, 435, 466, 535, 544, 606, 634, 665, 731, 750, 775, 824, 833, 852, 858, 893, 941, 960, 969, 980, 1008, 1036, 1038, 1098, 1114, 1139, 1180, 1191, 1213, 1223, 1253, 1267, 1282, 1322, 1343, 1356, 1386, 1388, 1407, 1422, 1453, 1460, 1474, 1476, 1487, 1551, 1643, 1658, 1766, 1771, 2932, 3036, 3046, 3054, 3061, 3078, 3110, 3117, 3164, 3176, 3187, 3216, 3216
Zero-point energy: 587 kJ/mol
Entropy at 298.15 K (vibrations below 60 cm^-1 counted as 60): 516.2 J/(mol K)
Rotational constants (GHz): 1.259, 0.281, 0.246

**CC(=O)CC[C@H](C=O)c1ccc([N+](=O)[O-])cc1, C12H13NO4**

Frequencies (harmonic, cm-1): 20, 31, 39, 53, 60, 64, 105, 130, 151, 160, 196, 237, 264, 293, 326, 366, 419, 429, 456, 467, 528, 533, 601, 616, 644, 692, 712, 754, 770, 779, 818, 858, 869, 875, 910, 949, 972, 989, 1002, 1014, 1036, 1053, 1077, 1120, 1132, 1134, 1194, 1200, 1212, 1224, 1257, 1290, 1331, 1342, 1356, 1386, 1388, 1391, 1411, 1418, 1451, 1455, 1474, 1483, 1487, 1533, 1586, 1647, 1654, 1769, 1776, 2932, 3030, 3043, 3059, 3063, 3070, 3112, 3113, 3164, 3180, 3186, 3233, 3234
Zero-point energy: 615 kJ/mol
Entropy at 298.15 K (vibrations below 60 cm^-1 counted as 60): 553.8 J/(mol K)
Rotational constants (GHz): 0.668, 0.285, 0.223